# Conformers (calculated, isolated molecules, atoms numbered as in the SMILES, hydrogens last, ±0.4 kJ/mol)

## N#Cc1cnc(CO)cn1

{"conformer": "1", "shape": "N5-C6-C7-O8 1°; C6-C7-O8-H14 -1°; hydrogen bond O8-H···N5 2.03 Å", "energy_above_the_lowest_kj_per_mol": 0.0}
{"conformer": "2", "shape": "N5-C6-C7-O8 -179°; C6-C7-O8-H14 180°", "energy_above_the_lowest_kj_per_mol": 2.6}

## N#Cc1cnc(Cc2ccccc2)cn1

{"conformer": "1", "shape": "N5-C6-C7-C8 -90°; C6-C7-C8-C9 72°", "energy_above_the_lowest_kj_per_mol": 0.0}
{"conformer": "2", "shape": "N5-C6-C7-C8 -82°; C6-C7-C8-C9 75°", "energy_above_the_lowest_kj_per_mol": 0.2}
{"conformer": "3", "shape": "N5-C6-C7-C8 -115°; C6-C7-C8-C9 -112°", "energy_above_the_lowest_kj_per_mol": 0.6}

## NC(=O)c1cnc(C2CC2)cn1

{"conformer": "1", "shape": "H13-N1-C2-O3 179°; N1-C2-C4-C5 -180°; N6-C7-C8-C9 -35°", "energy_above_the_lowest_kj_per_mol": 0.0}
{"conformer": "2", "shape": "H13-N1-C2-O3 2°; N1-C2-C4-C5 -179°; N6-C7-C8-C9 144°", "energy_above_the_lowest_kj_per_mol": 8.8}

## NC(=O)c1cnc(Cc2ccccc2)cn1

{"conformer": "1", "shape": "H17-N1-C2-O3 180°; N1-C2-C4-C5 -180°; N6-C7-C8-C9 90°; C7-C8-C9-C10 -66°", "energy_above_the_lowest_kj_per_mol": 0.0}
{"conformer": "2", "shape": "H17-N1-C2-O3 -1°; N1-C2-C4-C5 -179°; N6-C7-C8-C9 97°; C7-C8-C9-C10 -65°", "energy_above_the_lowest_kj_per_mol": 0.2}
{"conformer": "3", "shape": "H17-N1-C2-O3 -1°; N1-C2-C4-C5 179°; N6-C7-C8-C9 78°; C7-C8-C9-C10 102°", "energy_above_the_lowest_kj_per_mol": 0.4}
{"conformer": "4", "shape": "H17-N1-C2-O3 -180°; N1-C2-C4-C5 180°; N6-C7-C8-C9 -116°; C7-C8-C9-C10 -113°", "energy_above_the_lowest_kj_per_mol": 0.9}

## NC(=O)c1cnc(Cl)cn1

{"conformer": "1", "shape": "H11-N1-C2-O3 -180°; N1-C2-C4-C5 180°", "energy_above_the_lowest_kj_per_mol": 0.0}
{"conformer": "2", "shape": "H11-N1-C2-O3 -160°; N1-C2-C4-C5 34°", "energy_above_the_lowest_kj_per_mol": 32.3}

## NC(=O)c1cnc(N)cn1

{"conformer": "1", "shape": "H11-N1-C2-O3 -180°; N1-C2-C4-C5 180°; N6-C7-N8-H14 158°", "energy_above_the_lowest_kj_per_mol": 0.0}
{"conformer": "2", "shape": "H11-N1-C2-O3 -157°; N1-C2-C4-C5 30°; N6-C7-N8-H14 158°", "energy_above_the_lowest_kj_per_mol": 32.0}